## Calculated tautomers (isolated molecules, 298.15 K, ±0.014 eV)

tautomer A: tautomer B; ΔH (A to B) (eV); ΔG (A to B) (eV); B at equilibrium (%)
CC(=O)c1cc(O)no1: C=C(O)c1cc(O)no1; 0.448; 0.471; <1
CC(=O)c1cc(O)no1: CC(=O)c1cc(=O)[nH]o1; 0.269; 0.266; <1
CC(=O)c1cc(O)no1: C=C(O)c1cc(=O)[nH]o1; 0.650; 0.672; <1
Fc1ccc(S)s1: FC1=CCC(=S)S1; 0.335; 0.341; <1
CCC(Cl)C=O: CCC(Cl)=CO; 0.182; 0.201; <1
CCOC(=O)CO: CCOC(O)C=O; 0.807; 0.807; <1
CCOC(=O)CO: CCOC(O)=CO; 1.203; 1.175; <1